Conformers of C(=C(/c1ccco1)C1CC1)/c1cccs1 (calculated, isolated molecules, atoms numbered as in the SMILES, hydrogens last, ±0.004 eV)

conformer: shape | ΔE (eV)
1: C1-C2-C3-C4 -155°; C1-C2-C8-C9 24°; C2-C1-C11-C12 30° | 0.000
2: C1-C2-C3-C4 34°; C1-C2-C8-C9 21°; C2-C1-C11-C12 35° | 0.024
3: C1-C2-C3-C4 -102°; C1-C2-C8-C9 -99°; C2-C1-C11-C12 -178° | 0.024
4: C1-C2-C3-C4 40°; C1-C2-C8-C9 -37°; C2-C1-C11-C12 39° | 0.069